Distorted molecules, computed positions (Å), relaxed positions (Å), forces (kJ/mol/Å, ±0.9) and work on the way back, half of force times distance (kJ/mol). Atoms in the order of the SMILES, hydrogens last

**C=C[C@@H](Cl)O/C=C/CCl**

atom	x (Å)	y (Å)	z (Å)	x0 (Å)	y0 (Å)	z0 (Å)	Fx (kJ/mol/Å)	Fy (kJ/mol/Å)	Fz (kJ/mol/Å)	work (kJ/mol)
C1	1.961	2.778	0.294	2.017	2.737	0.312	490.3	-304.8	-139.8	18.7
C2	0.775	2.395	0.538	0.764	2.395	0.597	-284.0	-165.1	103.2	4.6
C3	0.384	0.946	0.578	0.321	0.977	0.620	-192.4	115.1	36.5	8.6
Cl4	-0.061	0.529	2.362	-0.083	0.518	2.326	29.0	19.8	-106.6	1.5
O5	-0.851	0.871	-0.231	-0.801	0.854	-0.192	261.7	-45.4	117.7	9.2
C6	-1.178	-0.409	-0.577	-1.176	-0.399	-0.574	-287.8	334.6	-185.6	1.1
C7	-0.714	-1.496	-0.114	-0.670	-1.565	-0.171	82.0	-614.6	-33.4	24.0
C8	-1.227	-2.917	-0.762	-1.204	-2.835	-0.717	40.0	348.8	101.1	17.0
Cl9	0.070	-3.661	-1.696	0.031	-3.684	-1.717	-1.6	-2.2	-25.1	0.3
H10	2.358	3.733	0.251	2.325	3.772	0.305	27.9	168.1	6.9	3.0
H11	2.742	1.916	0.070	2.765	1.991	0.085	-138.8	189.7	36.2	5.8
H12	0.020	3.075	0.829	0.004	3.128	0.831	-85.1	51.0	6.0	2.0
H13	1.207	0.260	0.345	1.109	0.293	0.311	-60.7	3.9	-38.4	3.7
H14	-2.046	-0.358	-1.290	-1.985	-0.340	-1.287	104.6	-22.8	67.8	3.1
H15	0.094	-1.671	0.567	0.119	-1.630	0.563	14.5	42.1	29.5	1.0
H16	-1.432	-3.567	0.064	-1.470	-3.538	0.067	-44.3	-39.2	10.2	0.3
H17	-2.100	-2.623	-1.371	-2.064	-2.670	-1.361	44.7	-78.9	14.1	2.7

Sum of the work: 106.7 kJ/mol. Energy above the relaxed shape: 112.6 kJ/mol

**CC1=CCC[C@@H]1C(N)=O**

atom	x (Å)	y (Å)	z (Å)	x0 (Å)	y0 (Å)	z0 (Å)	Fx (kJ/mol/Å)	Fy (kJ/mol/Å)	Fz (kJ/mol/Å)	work (kJ/mol)
C1	-1.927	-0.396	-0.895	-2.100	-0.378	-0.855	-538.4	-49.7	401.4	54.2
C2	-0.904	-0.441	0.175	-0.907	-0.328	0.038	26.8	-120.5	-929.1	56.8
C3	-0.778	-0.008	1.311	-0.858	0.059	1.318	-512.8	479.9	814.7	39.4
C4	0.547	0.067	1.789	0.532	0.001	1.889	303.0	-381.6	443.7	32.5
C5	1.296	-0.954	0.790	1.307	-0.796	0.822	171.1	1041.8	-107.3	81.5
C6	0.478	-0.650	-0.402	0.470	-0.684	-0.474	-120.0	-438.1	-282.1	18.1
C7	0.919	0.404	-1.392	1.059	0.359	-1.416	613.7	-325.2	-374.8	54.8
N8	0.778	1.685	-1.149	0.778	1.652	-1.099	-273.5	-1166.8	201.4	24.3
O9	1.776	0.012	-2.343	1.784	0.057	-2.345	-388.8	153.4	338.9	1.6
H10	-2.246	-1.383	-1.134	-2.271	-1.396	-1.208	34.1	-90.8	-81.9	3.2
H11	-1.885	0.214	-1.735	-1.949	0.242	-1.740	98.2	97.8	-125.8	-1.5
H12	-3.046	-0.080	-0.396	-2.997	-0.036	-0.341	275.1	-30.3	-96.9	3.4
H13	-1.741	0.502	1.916	-1.718	0.398	1.882	257.2	-143.8	-140.5	12.8
H14	0.969	1.058	1.915	0.942	1.005	2.023	10.5	3.6	-12.4	-0.9
H15	0.627	-0.522	2.875	0.564	-0.484	2.864	-14.3	187.5	-216.4	5.2
H16	1.415	-1.814	1.173	1.350	-1.844	1.115	0.1	-630.9	212.6	3.3
H17	2.317	-0.508	0.649	2.330	-0.449	0.684	-55.3	-68.1	7.3	-2.2
H18	0.500	-1.639	-1.027	0.478	-1.615	-1.040	-24.2	179.6	52.4	2.1
H19	1.134	2.276	-1.597	1.128	2.373	-1.702	656.8	1054.3	-838.8	93.2
H20	0.292	1.859	-0.448	0.080	1.868	-0.413	-519.2	248.3	733.3	69.0

Sum of the work: 550.7 kJ/mol. Energy above the relaxed shape: 544.6 kJ/mol